## Vibrations of COC(=O)N(C(C)=O)[C@]1(C#N)CNC[C@@H](C)C1, C11H17N3O3 (computed, isolated molecules, harmonic)

Vibrational wavenumbers, cm⁻¹: 34, 49, 76, 91, 114, 122, 138, 153, 168, 202, 207, 222, 230, 240, 268, 313, 330, 344, 354, 393, 416, 422, 436, 485, 518, 582, 591, 611, 646, 717, 758, 788, 802, 824, 867, 898, 916, 959, 968, 983, 1010, 1015, 1046, 1065, 1070, 1108, 1124, 1153, 1177, 1187, 1195, 1219, 1231, 1239, 1289, 1302, 1326, 1335, 1350, 1381, 1384, 1389, 1397, 1413, 1428, 1469, 1481, 1487, 1490, 1491, 1496, 1502, 1504, 1509, 1513, 1516, 1765, 1800, 2280, 3019, 3031, 3042, 3052, 3069, 3071, 3072, 3088, 3111, 3115, 3133, 3151, 3154, 3158, 3181, 3185, 3524
Zero-point energy: 744.8 kJ/mol
Entropy at 298.15 K (vibrations below 60 cm^-1 counted as 60): 551.2 J/(mol K)
Rotational constants (GHz): 0.690, 0.415, 0.316